# Conformers of C=C/C(=C\F)c1nscc1O, computed (isolated molecules, atoms numbered as in the SMILES, hydrogens last, ±0.004 eV)

| conformer | shape | energy above the lowest (eV) |
| --- | --- | --- |
| 1 | C1-C2-C3-C4 166°; C2-C3-C6-N7 132°; C9-C10-O11-H17 -165° | 0.000 |
| 2 | C1-C2-C3-C4 41°; C2-C3-C6-N7 -143°; C9-C10-O11-H17 -180° | 0.121 |
| 3 | C1-C2-C3-C4 177°; C2-C3-C6-N7 -39°; C9-C10-O11-H17 6° | 0.128 |
| 4 | C1-C2-C3-C4 -170°; C2-C3-C6-N7 -122°; C9-C10-O11-H17 -2° | 0.133 |
| 5 | C1-C2-C3-C4 20°; C2-C3-C6-N7 13°; C9-C10-O11-H17 -3° | 0.158 |